Conformers of CC(C)c1cccc(C(=O)NCC#N)c1 (computed, isolated molecules, atoms numbered as in the SMILES, hydrogens last, ±0.1 kcal/mol)

| conformer | shape | relative energy (kcal/mol) |
| --- | --- | --- |
| 1 | C1-C2-C4-C5 -117°; C7-C8-C9-O10 -156°; C8-C9-N11-C12 173°; C9-N11-C12-C13 -86° | 0.00 |
| 2 | C1-C2-C4-C5 118°; C7-C8-C9-O10 158°; C8-C9-N11-C12 -175°; C9-N11-C12-C13 -175° | 0.09 |
| 3 | C1-C2-C4-C5 -62°; C7-C8-C9-O10 156°; C8-C9-N11-C12 -173°; C9-N11-C12-C13 87° | 0.10 |
| 4 | C1-C2-C4-C5 -62°; C7-C8-C9-O10 157°; C8-C9-N11-C12 -175°; C9-N11-C12-C13 -175° | 0.19 |
| 5 | C1-C2-C4-C5 -121°; C7-C8-C9-O10 -23°; C8-C9-N11-C12 -175°; C9-N11-C12-C13 -174° | 0.25 |